Computed enthalpies of isomers (isolated molecules, 298.15 K, ±0.3 kcal/mol)

C4H7ClN2O

isomer: ΔH relative to the lowest isomer listed (kcal/mol)
- C/N=C(\CCl)C(N)=O: 0.0
- N#C[C@@](O)(CN)CCl: 9.5
- NC[C@@H]1NC(=O)[C@H]1Cl: 10.7
- N[C@@H]1CC(=O)N(Cl)C1: 18.9

C6H8O2

- COc1cc(C)co1: 0.0
- C#CC[C@@H](O)C(C)=O: 15.7
- C=C(C(C)=O)[C@@H]1CO1: 15.7
- C=CC(=O)C[C@@H]1CO1: 19.8
- CC#C[C@@H](C=O)CO: 21.3
- CC#CCOCC=O: 34.6

C9H12O2

- O=C[C@@H]1C=CCC[C@H]1[C@H]1CO1: 0.0
- O=C[C@@H]1C=CCC[C@H]1[C@@H]1CO1: 0.2
- O=C[C@@H]1C=CCC[C@@H]1[C@H]1CO1: 0.9
- O=C[C@@H]1C=CCC[C@@H]1[C@@H]1CO1: 1.2

C16H18

- C#CC[C@@H]1CCC=C[C@H]1c1ccc(C)cc1: 0.0
- C#CC[C@@H]1CCC=C[C@@H]1c1ccc(C)cc1: 1.1

C6H10O

- CC/C=C/C(C)=O: 0.0
- C/C=C/CC(C)=O: 1.7
- C=C(C)/C=C/CO: 15.4
- C=C(C)/C=C/OC: 21.6

C14H28SSi

- CC1(C)SC[C@@H]2CCC[C@H]([Si](C)(C)C)C[C@H]21: 0.0
- CC1(C)SC[C@@H]2CCC[C@@H]([Si](C)(C)C)C[C@H]21: 0.3
- CC1(C)SC[C@@H]2CCC[C@H]([Si](C)(C)C)C[C@@H]21: 0.9
- CC1(C)SC[C@@H]2CCC[C@@H]([Si](C)(C)C)C[C@@H]21: 3.1